Electron affinities of radicals, calculated (gas phase, 298.15 K, from a machine-learned potential, ±1.9 kJ/mol):

{"radical": "NCNC(=O)[C](N)N", "anion": "NCNC(=O)[C-](N)N", "electron_affinity_kj_per_mol": 84}
{"radical": "NCNC(=O)[C](N)CN", "anion": "NCNC(=O)[C-](N)CN", "electron_affinity_kj_per_mol": 115}
{"radical": "[NH]CNC(=O)C(N)N", "anion": "[NH-]CNC(=O)C(N)N", "electron_affinity_kj_per_mol": 133}
{"radical": "[NH]CNC(=O)C(N)CN", "anion": "[NH-]CNC(=O)C(N)CN", "electron_affinity_kj_per_mol": 143}
{"radical": "[NH]C(N)C(=O)NCN", "anion": "[NH-]C(N)C(=O)NCN", "electron_affinity_kj_per_mol": 155}
{"radical": "[NH]C(CN)C(=O)NCN", "anion": "[NH-]C(CN)C(=O)NCN", "electron_affinity_kj_per_mol": 182}
{"radical": "NC[N]C(=O)C(N)N", "anion": "NC[N-]C(=O)C(N)N", "electron_affinity_kj_per_mol": 301}
{"radical": "NC[N]C(=O)C(N)CN", "anion": "NC[N-]C(=O)C(N)CN", "electron_affinity_kj_per_mol": 310}
{"radical": "NC[N]C(=O)C(N)Br", "anion": "NC[N-]C(=O)C(N)Br", "electron_affinity_kj_per_mol": 316}